Computed effects of one substituent (gas phase, 298.15 K, machine-learned potential, ±2 kJ/mol)

Bond dissociation enthalpy:

substituent: molecule | product | bond dissociation enthalpy (kJ/mol)
hydroxy: Oc1cscc1O | Oc1[c]scc1O + [H] | 496.7
H: Oc1ccsc1 | Oc1[c]scc1 + [H] | 497.4
cyclopropyl: Oc1cscc1C1CC1 | Oc1[c]scc1C1CC1 + [H] | 499.6
cyano: N#Cc1cscc1O | N#Cc1cs[c]c1O + [H] | 500.2
formyl: O=Cc1cscc1O | O=Cc1cs[c]c1O + [H] | 502.5

substituent: molecule | product | bond dissociation enthalpy (kJ/mol)
H: CS(=O)(=O)NCC(=O)O | CS([NH])(=O)=O + [CH2]C(=O)O | 349.2
vinyl: C=CCS(=O)(=O)NCC(=O)O | C=CCS([NH])(=O)=O + [CH2]C(=O)O | 352.7
acetoxy: CC(=O)OCS(=O)(=O)NCC(=O)O | CC(=O)OCS([NH])(=O)=O + [CH2]C(=O)O | 356.4
ethynyl: C#CCS(=O)(=O)NCC(=O)O | C#CCS([NH])(=O)=O + [CH2]C(=O)O | 358.7
mercapto: O=C(O)CNS(=O)(=O)CS | [CH2]C(=O)O + [NH]S(=O)(=O)CS | 359.8

Esterification with methanol with CO:

substituent: molecule | product | reaction enthalpy (kJ/mol)
4-cyanophenyl: N#Cc1ccc(CC(C#N)C(=O)O)cc1 | COC(=O)C(C#N)Cc1ccc(C#N)cc1 + O | -26.2
4-methoxyphenyl: COc1ccc(CC(C#N)C(=O)O)cc1 | COC(=O)C(C#N)Cc1ccc(OC)cc1 + O | -25.1
dihydroxyboryl: N#CC(CB(O)O)C(=O)O | COC(=O)C(C#N)CB(O)O + O | -23.6
2-hydroxyethyl: N#CC(CCCO)C(=O)O | COC(=O)C(C#N)CCCO + O | -23.5
H: CC(C#N)C(=O)O | COC(=O)C(C)C#N + O | -23.3